Reaction thermochemistry, calculated (gas phase, 298.15 K, ±0.5 to 1 kcal/mol)

reaction	ΔH (kcal/mol)
CCC(=CCC(C)=O)C1CC1 + hydrogen bromide, Br = CCC(Br)(CCC(C)=O)C1CC1	-19.4
CCC(=CCC(C)=O)C1CC1 + chlorine, ClCl = CC(=O)CC=C(CCCl)C1CC1 + hydrogen chloride, Cl	-29.5
CCC(=CCC(C)=O)C1CC1 + water, O = CCC(C(O)CC(C)=O)C1CC1	-11.4
CCC(=CCC(C)=O)C1CC1 + hydrogen, [H][H] = CCCC(=CCC(C)=O)CC	-35.4
CCC(=CCC(C)=O)C1CC1 + hydrogen cyanide, C#N = CCC(=CCC(C)(O)C#N)C1CC1	-12.7
CCC(=CCC(C)=O)C1CC1 + hydrogen, [H][H] = CCC(CCC(C)=O)C1CC1	-28.1
CCC(=CCC(C)=O)C1CC1 + hydrogen, [H][H] = CCC(=CCC(C)O)C1CC1	-15.2
CCC(=CCC(C)=O)C1CC1 + hydroxylamine, NO = CCC(=CCC(C)=NO)C1CC1 + water, O	-10.8
COC(=O)CC(=S)C=O + hydrogen cyanide, C#N = COC(=O)CC(=S)C(O)C#N	-13.4
COC(=O)CC(=S)C=O + chlorine, ClCl = O=CC(=S)CC(=O)OCCl + hydrogen chloride, Cl	-27.8
COC(=O)CC(=S)C=O + hydroxylamine, NO = COC(=O)CC(=S)C=NO + water, O	-15.7
COC(=O)CC(=S)C=O + water, O = methanol, CO + O=CC(=S)CC(=O)O	5.3
COC(=O)CC(=S)C=O + water, O = COC(=O)CC(=S)C(O)O	-8.2
COC(=O)CC(=S)C=O + methane, C = acetaldehyde, CC=O + COC(=O)CC=S	5.6
COC(=O)CC(=S)C=O + hydrogen, [H][H] = COC(=O)CC(=S)CO	-19.8
COC(=O)CC(=S)C=O + methane, C = formaldehyde, C=O + COC(=O)CC(C)=S	8.6
CC(CCl)CN(C)C + methane, C = CCCCl + CCN(C)C	5.0
CC(CCl)CN(C)C + water, O = CC(CO)CN(C)C + hydrogen chloride, Cl	3.7
CC(CCl)CN(C)C = C=C(C)CN(C)C + hydrogen chloride, Cl	12.9
CC(CCl)CN(C)C + chlorine, ClCl = CN(C)CC(CCl)CCl + hydrogen chloride, Cl	-28.4
CC(CCl)CN(C)C + methane, C = CC(C)CN(C)C + chloromethane, CCl	5.3
CC(CCl)CN(C)C + chlorine, ClCl = CC(CCl)CN(C)CCl + hydrogen chloride, Cl	-34.6
CC#Cc1ncccn1 + methane, C = propyne, C#CC + Cc1ncccn1	2.2
CC#Cc1ncccn1 + chlorine, ClCl = ClCC#Cc1ncccn1 + hydrogen chloride, Cl	-23.2
CC#Cc1ncccn1 + nitric acid, O[N+](=O)[O-] = CC#Cc1nccc([N+](=O)[O-])n1 + water, O	-26.6
CC#Cc1ncccn1 + chlorine, ClCl = CC#Cc1nccc(Cl)n1 + hydrogen chloride, Cl	-30.7
CC#Cc1ncccn1 + chlorine, ClCl = CC#Cc1ncc(Cl)cn1 + hydrogen chloride, Cl	-27.5
CC#Cc1ncccn1 + nitric acid, O[N+](=O)[O-] = CC#Cc1ncc([N+](=O)[O-])cn1 + water, O	-26.4
CC#Cc1ncccn1 + hydrogen, [H][H] = CC=Cc1ncccn1	-44.4
C=Cc1ccc2c(O)c[nH]c2c1 + bromine, BrBr = Oc1c[nH]c2cc(C(Br)CBr)ccc12	-26.8
C=Cc1ccc2c(O)c[nH]c2c1 + water, O = CC(O)c1ccc2c(O)c[nH]c2c1	-9.7
C=Cc1ccc2c(O)c[nH]c2c1 + 1,3-butadiene, C=CC=C = Oc1c[nH]c2cc(C3CC=CCC3)ccc12	-37.0
C=Cc1ccc2c(O)c[nH]c2c1 + water, O = OCCc1ccc2c(O)c[nH]c2c1	-7.5
C=Cc1ccc2c(O)c[nH]c2c1 + hydrogen, [H][H] = CCc1ccc2c(O)c[nH]c2c1	-27.7
C=Cc1ccc2c(O)c[nH]c2c1 + hydrogen bromide, Br = CC(Br)c1ccc2c(O)c[nH]c2c1	-16.3
C=Cc1ccc2c(O)c[nH]c2c1 + hydrogen chloride, Cl = Oc1c[nH]c2cc(CCCl)ccc12	-12.7
C=Cc1ccc2c(O)c[nH]c2c1 + nitric acid, O[N+](=O)[O-] = C=Cc1ccc2c(O)c[nH]c2c1[N+](=O)[O-] + water, O	-29.6
C#Cc1cccc(C(C)=O)n1 + chlorine, ClCl = C#Cc1cc(Cl)cc(C(C)=O)n1 + hydrogen chloride, Cl	-28.5
C#Cc1cccc(C(C)=O)n1 + hydrogen, [H][H] = C=Cc1cccc(C(C)=O)n1	-44.2
C#Cc1cccc(C(C)=O)n1 + water, O = C#Cc1cccc(C(C)(O)O)n1	-4.2
C#Cc1cccc(C(C)=O)n1 + methanol, CO = C#Cc1cccc(C(C)(O)OC)n1	-9.3
C#Cc1cccc(C(C)=O)n1 + hydrogen cyanide, C#N = C#Cc1cccc(C(C)(O)C#N)n1	-9.9
C#Cc1cccc(C(C)=O)n1 + nitric acid, O[N+](=O)[O-] = C#Cc1ccc([N+](=O)[O-])c(C(C)=O)n1 + water, O	-20.7
C#Cc1cccc(C(C)=O)n1 + nitric acid, O[N+](=O)[O-] = C#Cc1cc([N+](=O)[O-])cc(C(C)=O)n1 + water, O	-26.3
CC(=O)OC1CCCC1c1ccccc1 + nitric acid, O[N+](=O)[O-] = CC(=O)OC1CCCC1c1ccccc1[N+](=O)[O-] + water, O	-27.8
CC(=O)OC1CCCC1c1ccccc1 + chlorine, ClCl = CC(=O)OC1CCCC1c1cccc(Cl)c1 + hydrogen chloride, Cl	-29.7
CC(=O)OC1CCCC1c1ccccc1 + chlorine, ClCl = CC(=O)OC1CCCC1c1ccccc1Cl + hydrogen chloride, Cl	-29.6
CC(=O)OC1CCCC1c1ccccc1 + methane, C = ethane, CC + O=COC1CCCC1c1ccccc1	9.4
CC(=O)OC1CCCC1c1ccccc1 + chlorine, ClCl = O=C(CCl)OC1CCCC1c1ccccc1 + hydrogen chloride, Cl	-23.2
CC(=O)OC1CCCC1c1ccccc1 + nitric acid, O[N+](=O)[O-] = CC(=O)OC1CCCC1c1ccc([N+](=O)[O-])cc1 + water, O	-31.0
CC(=O)OC1CCCC1c1ccccc1 + chlorine, ClCl = CC(=O)OC1CCCC1(Cl)c1ccccc1 + hydrogen chloride, Cl	-31.4
CC(=O)OC1CCCC1c1ccccc1 + water, O = acetic acid, CC(=O)O + OC1CCCC1c1ccccc1	3.1
CS(=O)(=O)C(F)Cc1ccc(C(F)(F)F)cc1 + nitric acid, O[N+](=O)[O-] = CS(=O)(=O)C(F)Cc1ccc(C(F)(F)F)c([N+](=O)[O-])c1 + water, O	-21.5
CS(=O)(=O)C(F)Cc1ccc(C(F)(F)F)cc1 + nitric acid, O[N+](=O)[O-] = CS(=O)(=O)C(F)Cc1ccc(C(F)(F)F)cc1[N+](=O)[O-] + water, O	-26.5
CS(=O)(=O)C(F)Cc1ccc(C(F)(F)F)cc1 + methane, C = CCc1ccc(C(F)(F)F)cc1 + CS(=O)(=O)CF	7.9
CS(=O)(=O)C(F)Cc1ccc(C(F)(F)F)cc1 + chlorine, ClCl = CS(=O)(=O)C(F)(Cl)Cc1ccc(C(F)(F)F)cc1 + hydrogen chloride, Cl	-28.3
CS(=O)(=O)C(F)Cc1ccc(C(F)(F)F)cc1 + methane, C = Cc1ccc(CC(F)S(C)(=O)=O)cc1 + fluoroform, FC(F)F	5.0
CS(=O)(=O)C(F)Cc1ccc(C(F)(F)F)cc1 + chlorine, ClCl = CS(=O)(=O)C(F)Cc1ccc(C(F)(F)F)c(Cl)c1 + hydrogen chloride, Cl	-25.9
CS(=O)(=O)C(F)Cc1ccc(C(F)(F)F)cc1 + chlorine, ClCl = CS(=O)(=O)C(F)C(Cl)c1ccc(C(F)(F)F)cc1 + hydrogen chloride, Cl	-25.5
CS(=O)(=O)C(F)Cc1ccc(C(F)(F)F)cc1 + chlorine, ClCl = CS(=O)(=O)C(F)Cc1ccc(C(F)(F)F)cc1Cl + hydrogen chloride, Cl	-28.9
CC(C)(C)c1cc(S)nnc1C(C)(C#N)CO + chlorine, ClCl = CC(C)(C)c1cc(S)nnc1C(C#N)(CO)CCl + hydrogen chloride, Cl	-24.2
CC(C)(C)c1cc(S)nnc1C(C)(C#N)CO + chlorine, ClCl = CC(C)(C)c1c(C(C)(C#N)CO)nnc(S)c1Cl + hydrogen chloride, Cl	-16.6
CC(C)(C)c1cc(S)nnc1C(C)(C#N)CO + chlorine, ClCl = CC(C)(C)c1cc(S)nnc1C(C)(C#N)C(O)Cl + hydrogen chloride, Cl	-27.0
CC(C)(C)c1cc(S)nnc1C(C)(C#N)CO + nitric acid, O[N+](=O)[O-] = CC(C)(C)c1c(C(C)(C#N)CO)nnc(S)c1[N+](=O)[O-] + water, O	-13.6
CC(C)(C)c1cc(S)nnc1C(C)(C#N)CO + methane, C = CC(C#N)c1nnc(S)cc1C(C)(C)C + ethanol, CCO	0.7
CC(C)(C)c1cc(S)nnc1C(C)(C#N)CO = CC(C)(C)c1cc(S)nnc1C(C)(C#N)C=O + hydrogen, [H][H]	21.2
CC(C)(C)c1cc(S)nnc1C(C)(C#N)CO + methane, C = hydrogen cyanide, C#N + CC(C)(C)c1cc(S)nnc1C(C)(C)CO	13.0
CC(C)(C)c1cc(S)nnc1C(C)(C#N)CO + water, O = CC(C)(C)c1cc(S)nnc1C(C)(CO)C(N)=O	-16.2
NCC1CCOCC1 + methane, C = CC1CCOCC1 + methylamine, CN	6.4
NCC1CCOCC1 + chlorine, ClCl = NCC1CCOCC1Cl + hydrogen chloride, Cl	-31.7
NCC1CCOCC1 + chlorine, ClCl = NCC1CCOC(Cl)C1 + hydrogen chloride, Cl	-34.3
C=Cc1cccc(-c2ccc(OC)cc2)c1 + water, O = COc1ccc(-c2cccc(CCO)c2)cc1	-7.7
C=Cc1cccc(-c2ccc(OC)cc2)c1 + 1,3-butadiene, C=CC=C = COc1ccc(-c2cccc(C3CC=CCC3)c2)cc1	-37.6
C=Cc1cccc(-c2ccc(OC)cc2)c1 + hydrogen bromide, Br = COc1ccc(-c2cccc(CCBr)c2)cc1	-15.3
C=Cc1cccc(-c2ccc(OC)cc2)c1 + chlorine, ClCl = C=Cc1cc(-c2ccc(OC)cc2)ccc1Cl + hydrogen chloride, Cl	-28.9
C=Cc1cccc(-c2ccc(OC)cc2)c1 + chlorine, ClCl = C=Cc1cccc(-c2ccc(OC)cc2Cl)c1 + hydrogen chloride, Cl	-27.9
C=Cc1cccc(-c2ccc(OC)cc2)c1 + hydrogen, [H][H] = CCc1cccc(-c2ccc(OC)cc2)c1	-28.2
C=Cc1cccc(-c2ccc(OC)cc2)c1 + bromine, BrBr = COc1ccc(-c2cccc(C(Br)CBr)c2)cc1	-26.9
C=Cc1cccc(-c2ccc(OC)cc2)c1 + water, O = COc1ccc(-c2cccc(C(C)O)c2)cc1	-10.0